Enthalpies of isomers (calculated, gas phase, 298.15 K)

C10H9F3N4O (±0.03 eV)

{"isomer": "FC(F)(F)Oc1cccc(NCc2ncn[nH]2)c1", "delta_h_relative_to_the_lowest_isomer_listed_ev": 0.000}
{"isomer": "CCOc1c(C(F)(F)F)cnc2nnc(N)cc12", "delta_h_relative_to_the_lowest_isomer_listed_ev": 0.898}
{"isomer": "C[C@@H](NO)c1cc(C(F)(F)F)nc2nccnc12", "delta_h_relative_to_the_lowest_isomer_listed_ev": 1.348}
{"isomer": "FC(F)(F)c1ccc(CCCc2ncno2)nn1", "delta_h_relative_to_the_lowest_isomer_listed_ev": 1.708}

C12H19NO3S (±0.012 eV)

{"isomer": "COC(=O)[C@@]12CCCC[C@@]1(C=O)NCSCC2", "delta_h_relative_to_the_lowest_isomer_listed_ev": 0.000}
{"isomer": "COC(=O)[C@@]12CCCC[C@]1(C=O)NCSCC2", "delta_h_relative_to_the_lowest_isomer_listed_ev": 0.079}

C6H11NO2S (±0.009 eV)

{"isomer": "CC(=O)N[C@@H]1CS[C@H](O)C1", "delta_h_relative_to_the_lowest_isomer_listed_ev": 0.000}
{"isomer": "CC(=O)N[C@@H]1CS[C@@H](O)C1", "delta_h_relative_to_the_lowest_isomer_listed_ev": 0.124}

C9H13Cl (±0.009 eV)

{"isomer": "ClC[C@@H]1C[C@H]1/C=C\\C1CC1", "delta_h_relative_to_the_lowest_isomer_listed_ev": 0.000}
{"isomer": "ClC[C@@H]1C[C@@H]1/C=C\\C1CC1", "delta_h_relative_to_the_lowest_isomer_listed_ev": 0.044}
{"isomer": "ClC[C@@H]1C[C@H]1/C=C/C1CC1", "delta_h_relative_to_the_lowest_isomer_listed_ev": 0.046}
{"isomer": "ClC[C@@H]1C[C@@H]1/C=C/C1CC1", "delta_h_relative_to_the_lowest_isomer_listed_ev": 0.047}

C5H7NO (±0.014 eV)

{"isomer": "Cc1ccc(N)o1", "delta_h_relative_to_the_lowest_isomer_listed_ev": 0.000}
{"isomer": "C=C(O)CCC#N", "delta_h_relative_to_the_lowest_isomer_listed_ev": 0.227}
{"isomer": "C=COCCC#N", "delta_h_relative_to_the_lowest_isomer_listed_ev": 0.781}
{"isomer": "C=CCC(=O)N=C", "delta_h_relative_to_the_lowest_isomer_listed_ev": 0.797}
{"isomer": "CC#CNC(C)=O", "delta_h_relative_to_the_lowest_isomer_listed_ev": 0.889}
{"isomer": "C=C[C@@H](C)OC#N", "delta_h_relative_to_the_lowest_isomer_listed_ev": 1.098}

C5H12NOP (±0.016 eV)

{"isomer": "CNC(=O)CP(C)C", "delta_h_relative_to_the_lowest_isomer_listed_ev": 0.000}
{"isomer": "CC(=O)NCP(C)C", "delta_h_relative_to_the_lowest_isomer_listed_ev": 0.004}
{"isomer": "CN(C=O)CP(C)C", "delta_h_relative_to_the_lowest_isomer_listed_ev": 0.448}
{"isomer": "CP(C)CC(=O)CN", "delta_h_relative_to_the_lowest_isomer_listed_ev": 0.530}
{"isomer": "COC(=N)CP(C)C", "delta_h_relative_to_the_lowest_isomer_listed_ev": 0.718}
{"isomer": "CP(C)C/C(O)=C/N", "delta_h_relative_to_the_lowest_isomer_listed_ev": 0.872}
{"isomer": "CP(C)C(=N)CCO", "delta_h_relative_to_the_lowest_isomer_listed_ev": 0.975}
{"isomer": "CP(C)[C@@H](O)/C=C\\N", "delta_h_relative_to_the_lowest_isomer_listed_ev": 1.123}
{"isomer": "CP(C)[C@@H]1COCN1", "delta_h_relative_to_the_lowest_isomer_listed_ev": 1.145}
{"isomer": "CP(C)[C@@H]1N[C@H]1CO", "delta_h_relative_to_the_lowest_isomer_listed_ev": 1.644}
{"isomer": "CP(C)N1CCCO1", "delta_h_relative_to_the_lowest_isomer_listed_ev": 2.196}
{"isomer": "CP(C)[C@@H]1CCNO1", "delta_h_relative_to_the_lowest_isomer_listed_ev": 2.334}

C14H16N6O3 (±0.014 eV)

{"isomer": "NC(=O)[C@@H]1NCC[C@H](C(=O)Oc2cc3cnncc3cn2)CN1", "delta_h_relative_to_the_lowest_isomer_listed_ev": 0.000}
{"isomer": "NC(=O)[C@@H]1NCC[C@@H](C(=O)Oc2cc3cnncc3cn2)CN1", "delta_h_relative_to_the_lowest_isomer_listed_ev": 0.050}

C6H10O4 (±0.009 eV)

{"isomer": "COC(=O)CO/C=C\\CO", "delta_h_relative_to_the_lowest_isomer_listed_ev": 0.000}
{"isomer": "COC(=O)CO/C=C/CO", "delta_h_relative_to_the_lowest_isomer_listed_ev": 0.031}